Effects of one substituent, calculated (gas phase, 298.15 K, ±0.02 eV)

Bond dissociation enthalpy:

substituent      molecule                       product                                   bond dissociation enthalpy (eV)
vinyl            C=CCCc1cccc(N(C)C)c1           [CH2]C=C + [CH2]c1cccc(N(C)C)c1           2.736
ethynyl          C#CCCc1cccc(N(C)C)c1           C#C[CH2] + [CH2]c1cccc(N(C)C)c1           2.907
amino            CN(C)c1cccc(CCN)c1             [CH2]c1cccc(N(C)C)c1 + [CH2]N             3.099
mercapto         CN(C)c1cccc(CCS)c1             [CH2]c1cccc(N(C)C)c1 + [CH2]S             3.153
methoxy          COCCc1cccc(N(C)C)c1            [CH2]OC + [CH2]c1cccc(N(C)C)c1            3.254
methoxycarbonyl  COC(=O)CCc1cccc(N(C)C)c1       [CH2]C(=O)OC + [CH2]c1cccc(N(C)C)c1       3.255
hydroxy          CN(C)c1cccc(CCO)c1             [CH2]c1cccc(N(C)C)c1 + [CH2]O             3.310
methyl           CCCc1cccc(N(C)C)c1             [CH2]C + [CH2]c1cccc(N(C)C)c1             3.339
H                CCc1cccc(N(C)C)c1              [CH3] + [CH2]c1cccc(N(C)C)c1              3.368
nitro            CN(C)c1cccc(CC[N+](=O)[O-])c1  [CH2]c1cccc(N(C)C)c1 + [CH2][N+](=O)[O-]  3.470
trifluoromethyl  CN(C)c1cccc(CCC(F)(F)F)c1      [CH2]c1cccc(N(C)C)c1 + [CH2]C(F)(F)F      3.537
methylsulfonyl   CN(C)c1cccc(CCS(C)(=O)=O)c1    [CH2]c1cccc(N(C)C)c1 + [CH2]S(C)(=O)=O    3.607

Deprotonation enthalpy:

substituent      molecule                 product                     deprotonation enthalpy (eV)
nitro            NN1CCC([N+](=O)[O-])CC1  NN1CC[C-]([N+](=O)[O-])CC1  15.354
formyl           NN1CCC(C=O)CC1           NN1CC[C-](C=O)CC1           15.624
acetyl           CC(=O)C1CCN(N)CC1        CC(=O)[C-]1CCN(N)CC1        15.818
carboxy          NN1CCC(C(=O)O)CC1        NN1CC[C-](C(=O)O)CC1        15.845
methylsulfonyl   CS(=O)(=O)C1CCN(N)CC1    CS(=O)(=O)[C-]1CCN(N)CC1    15.877
methoxycarbonyl  COC(=O)C1CCN(N)CC1       COC(=O)[C-]1CCN(N)CC1       15.960
carbamoyl        NC(=O)C1CCN(N)CC1        NC(=O)[C-]1CCN(N)CC1        16.118
cyano            N#CC1CCN(N)CC1           N#C[C-]1CCN(N)CC1           16.122